Reaction thermochemistry (calculated, isolated molecules, 298.15 K, ±4 kJ/mol)

reaction	type	heat of reaction (kJ/mol)	Gibbs energy of reaction (kJ/mol)	log10 K
CC(=O)c1c[nH]c2cc(C(=O)O)ccc12 -> CC(=O)c1c[nH]c2ccccc12 + carbon dioxide (O=C=O)	loss of carbon dioxide	-13	-58	10.2
CC(=O)c1c[nH]c2cc(C(=O)O)ccc12 + chlorine (ClCl) -> CC(=O)c1c[nH]c2cc(C(=O)O)c(Cl)cc12 + hydrogen chloride (Cl)	chlorination of the aromatic ring	-95	-93	16.2
CC(=O)c1c[nH]c2cc(C(=O)O)ccc12 + methanol (CO) -> COC(=O)c1ccc2c(C(C)=O)c[nH]c2c1 + water (O)	esterification with methanol	-21	-15	2.7
CC(=O)c1c[nH]c2cc(C(=O)O)ccc12 + hydrogen cyanide (C#N) -> CC(O)(C#N)c1c[nH]c2cc(C(=O)O)ccc12	addition of hydrogen cyanide to the carbonyl group	-28	21	-3.7
CC(=O)c1c[nH]c2cc(C(=O)O)ccc12 + water (O) -> CC(O)(O)c1c[nH]c2cc(C(=O)O)ccc12	hydration of the carbonyl group	-7	43	-7.5
CC(=O)c1c[nH]c2cc(C(=O)O)ccc12 + nitric acid (O[N+](=O)[O-]) -> CC(=O)c1c[nH]c2cc(C(=O)O)cc([N+](=O)[O-])c12 + water (O)	nitration of the aromatic ring with nitric acid	-96	-87	15.3
CC(=O)c1c[nH]c2cc(C(=O)O)ccc12 + methane (C) -> CC(=O)c1c[nH]c2cc(C)ccc12 + formic acid (O=CO)	exchange of groups with methane	46	34	-6.0
CC(=O)c1c[nH]c2cc(C(=O)O)ccc12 + nitric acid (O[N+](=O)[O-]) -> CC(=O)c1c[nH]c2c([N+](=O)[O-])c(C(=O)O)ccc12 + water (O)	nitration of the aromatic ring with nitric acid	-102	-94	16.5
COCC(S)C(=O)NCS + chlorine (ClCl) -> COCC(S)(Cl)C(=O)NCS + hydrogen chloride (Cl)	chlorination of a saturated carbon	-108	-106	18.5
COCC(S)C(=O)NCS + methane (C) -> CCOC + O=C(CS)NCS	exchange of groups with methane	16	5	-0.9
COCC(S)C(=O)NCS + methane (C) -> COCC(C)S + O=CNCS	exchange of groups with methane	33	22	-3.9
COCC(S)C(=O)NCS + chlorine (ClCl) -> COCC(S)C(=O)NC(S)Cl + hydrogen chloride (Cl)	chlorination of a saturated carbon	-116	-113	19.8
COCC(S)C(=O)NCS + water (O) -> COCC(S)C(=O)O + NCS	hydrolysis of the C(=O)-N bond	28	19	-3.4
CP(C)c1ccccc1CN + nitric acid (O[N+](=O)[O-]) -> CP(C)c1ccc([N+](=O)[O-])cc1CN + water (O)	nitration of the aromatic ring with nitric acid	-128	-123	21.5
CP(C)c1ccccc1CN + chlorine (ClCl) -> CP(C)c1cccc(Cl)c1CN + hydrogen chloride (Cl)	chlorination of the aromatic ring	-124	-120	21.0
CP(C)c1ccccc1CN + chlorine (ClCl) -> CP(C)c1ccccc1C(N)Cl + hydrogen chloride (Cl)	chlorination of a saturated carbon	-142	-139	24.3
CP(C)c1ccccc1CN + nitric acid (O[N+](=O)[O-]) -> CP(C)c1cc([N+](=O)[O-])ccc1CN + water (O)	nitration of the aromatic ring with nitric acid	-129	-124	21.8
CP(C)c1ccccc1CN + chlorine (ClCl) -> CP(CCl)c1ccccc1CN + hydrogen chloride (Cl)	chlorination of a saturated carbon	-118	-114	20.0
CP(C)c1ccccc1CN + methane (C) -> methylamine (CN) + Cc1ccccc1P(C)C	exchange of groups with methane	21	10	-1.8
CP(C)c1ccccc1CN + chlorine (ClCl) -> CP(C)c1ccc(Cl)cc1CN + hydrogen chloride (Cl)	chlorination of the aromatic ring	-124	-122	21.4
O=[N+]([O-])c1ccc(C(CO)OP(=O)(O)O)cc1 -> O=CC(OP(=O)(O)O)c1ccc([N+](=O)[O-])cc1 + hydrogen ([H][H])	loss of hydrogen from the alcohol	93	55	-9.6
O=[N+]([O-])c1ccc(C(CO)OP(=O)(O)O)cc1 + chlorine (ClCl) -> O=[N+]([O-])c1ccc(C(CO)OP(=O)(O)O)c(Cl)c1 + hydrogen chloride (Cl)	chlorination of the aromatic ring	-117	-114	19.9
O=[N+]([O-])c1ccc(C(CO)OP(=O)(O)O)cc1 + chlorine (ClCl) -> O=[N+]([O-])c1ccc(C(CO)OP(=O)(O)O)cc1Cl + hydrogen chloride (Cl)	chlorination of the aromatic ring	-89	-86	15.1
O=[N+]([O-])c1ccc(C(CO)OP(=O)(O)O)cc1 + water (O) -> phosphoric acid (O=P(O)(O)O) + O=[N+]([O-])c1ccc(C(O)CO)cc1	hydrolysis of the phosphate	20	9	-1.5
O=[N+]([O-])c1ccc(C(CO)OP(=O)(O)O)cc1 -> C=C(OP(=O)(O)O)c1ccc([N+](=O)[O-])cc1 + water (O)	loss of water	44	-8	1.3
O=[N+]([O-])c1ccc(C(CO)OP(=O)(O)O)cc1 + chlorine (ClCl) -> O=[N+]([O-])c1ccc(C(OP(=O)(O)O)C(O)Cl)cc1 + hydrogen chloride (Cl)	chlorination of a saturated carbon	-128	-125	21.9
O=[N+]([O-])c1ccc(C(CO)OP(=O)(O)O)cc1 + chlorine (ClCl) -> O=[N+]([O-])c1ccc(C(Cl)(CO)OP(=O)(O)O)cc1 + hydrogen chloride (Cl)	chlorination of a saturated carbon	-111	-107	18.8
O=[N+]([O-])c1ccc(C(CO)OP(=O)(O)O)cc1 + methane (C) -> ethanol (CCO) + O=[N+]([O-])c1ccc(COP(=O)(O)O)cc1	exchange of groups with methane	44	29	-5.1